# Bond strengths (calculated, isolated molecules, 298.15 K, ±0.02 eV)

## N#CC1CC(C=O)CCC1=O

bond	radicals formed	bond dissociation enthalpy (eV)
C-C	N#CC1C[CH]CCC1=O + [CH]=O	3.564
C-H	N#C[C]1CC(C=O)CCC1=O + [H]	3.815
C-H	N#CC1C[C](C=O)CCC1=O + [H]	3.852
C-H	N#CC1CC([C]=O)CCC1=O + [H]	3.900
C-H	N#CC1CC(C=O)C[CH]C1=O + [H]	3.983
C-H	N#CC1CC(C=O)[CH]CC1=O + [H]	4.306
C-H	N#CC1[CH]C(C=O)CCC1=O + [H]	4.390
C-C	[C]#N + O=CC1C[CH]C(=O)CC1	4.744

## CC1COC(C)C1

bond	radicals formed	bond dissociation enthalpy (eV)
C-C	CC1C[CH]OC1 + [CH3]	3.726
C-C	[CH3] + CC1C[CH]CO1	3.795
C-H	C[C]1CC(C)CO1 + [H]	4.013
C-H	CC1[CH]OC(C)C1 + [H]	4.041
C-H	C[C]1COC(C)C1 + [H]	4.169
C-H	CC1[CH]C(C)OC1 + [H]	4.270
C-H	[CH2]C1COC(C)C1 + [H]	4.393
C-H	[CH2]C1CC(C)CO1 + [H]	4.445

## CSC1CCC([SiH3])CC1

bond	radicals formed	bond dissociation enthalpy (eV)
C-S	C[S] + [SiH3]C1CC[CH]CC1	3.153
C-S	[CH3] + [SiH3]C1CCC([S])CC1	3.195
C-Si	CSC1CC[CH]CC1 + [SiH3]	3.611
Si-H	CSC1CCC([SiH2])CC1 + [H]	4.012
C-H	CS[C]1CCC([SiH3])CC1 + [H]	4.013
C-H	[CH2]SC1CCC([SiH3])CC1 + [H]	4.045
C-H	CSC1CC[C]([SiH3])CC1 + [H]	4.106
C-H	CSC1C[CH]C([SiH3])CC1 + [H]	4.242
C-H	CSC1[CH]CC([SiH3])CC1 + [H]	4.265

## O=C=C(F)CCCl

bond	radicals formed	bond dissociation enthalpy (eV)
C-C	[CH2]C(F)=C=O + [CH2]Cl	2.850
C-H	O=C=C(F)[CH]CCl + [H]	3.419
C-Cl	[CH2]CC(F)=C=O + [Cl]	3.684
C-C	O=C=[C]F + [CH2]CCl	4.015
C-H	O=C=C(F)C[CH]Cl + [H]	4.257
C-F	O=C=[C]CCCl + [F]	4.344